**Computed proton affinities of CC1CC2CN(C(F)(F)F)CC2O1 (isolated molecules, 298.15 K, machine-learned potential, ±0.6 kcal/mol)**

ion formed: atom | proton affinity (kcal/mol)
CC1CC2C[NH+](C(F)(F)F)CC2O1: N | 209.5
CC1CC2CN(C(F)(F)F)CC2[OH+]1: O | 198.5